**Calculated bond lengths and angles (isolated molecules, atoms numbered as in the SMILES, hydrogens last)**

CN(C)c1cc2ccccc2o1:

bond,length (Å)
C1-N2,1.448
N2-C3,1.456
N2-C4,1.372
C4:C5,1.362
C5:C6,1.441
C6:C7,1.396
C7:C8,1.390
C8:C9,1.399
C9:C10,1.393
C10:C11,1.380
C11:O12,1.371
O12:C4,1.368
C11:C6,1.397

angle,value (degrees)
C1-N2-C3,113.9
C1-N2-C4,113.8
C3-N2-C4,116.1
N2-C4-C5,132.4
N2-C4-O12,115.2
C5-C4-O12,112.3
C4-C5-C6,105.6
C5-C6-C7,135.7
C5-C6-C11,105.8
C7-C6-C11,118.5
C6-C7-C8,118.5
C7-C8-C9,121.5
C8-C9-C10,121.0
C9-C10-C11,116.3

CN(C)c1ccc2cc(Cl)oc2c1:

bond,length (Å)
C1-N2,1.448
N2-C3,1.450
N2-C4,1.392
C4:C5,1.417
C5:C6,1.384
C6:C7,1.396
C7:C8,1.442
C8:C9,1.350
C9-Cl10,1.694
C9:O11,1.365
O11:C12,1.370
C12:C13,1.382
C13:C4,1.402
C12:C7,1.393

angle,value (degrees)
C1-N2-C3,115.1
C1-N2-C4,117.0
C3-N2-C4,117.4
N2-C4-C5,120.3
N2-C4-C13,120.8
C5-C4-C13,118.9
C4-C5-C6,122.3
C5-C6-C7,119.2
C6-C7-C8,136.5
C6-C7-C12,117.6
C8-C7-C12,105.9
C7-C8-C9,105.0
C8-C9-Cl10,131.1
C8-C9-O11,113.5

CN(C)c1ccc2cc(N(C)C)oc2c1:

bond,length (Å)
C1-N2,1.446
N2-C3,1.455
N2-C4,1.412
C4:C5,1.411
C5:C6,1.384
C6:C7,1.397
C7:C8,1.442
C8:C9,1.360
C9-N10,1.376
N10-C11,1.448
N10-C12,1.456
C9:O13,1.370
O13:C14,1.370
C14:C15,1.384
C15:C4,1.398
C14:C7,1.391

angle,value (degrees)
C1-N2-C3,111.0
C1-N2-C4,115.8
C3-N2-C4,115.1
N2-C4-C5,118.9
N2-C4-C15,121.9
C5-C4-C15,119.2
C4-C5-C6,122.3
C5-C6-C7,119.1
C6-C7-C8,136.5
C6-C7-C14,117.6
C8-C7-C14,105.9
C7-C8-C9,105.6
C8-C9-N10,132.7
C8-C9-O13,112.1